Reaction enthalpies from bond strengths, calculated (gas phase, 298.15 K, bond dissociation enthalpies in kJ/mol, from a machine-learned potential, ±2 kJ/mol)

c1cc(C2CC2)co1 + CCl (chloromethane) -> C (methane) + Clc1cc(C2CC2)co1; broken H-C in c1cc(C2CC2)co1 500.0, C-Cl in CCl (chloromethane) 349.7; formed H-C in C (methane) 438.0, C-Cl in Clc1cc(C2CC2)co1 423.1; ΔH 849.7 - 861.1 = -11.4 kJ/mol

C#Cc1cscc1Br + Br (hydrogen bromide) -> BrBr (bromine) + C#Cc1ccsc1; broken Br-C in C#Cc1cscc1Br 351.0, Br-H in Br (hydrogen bromide) 364.7; formed Br-Br in BrBr (bromine) 192.5, C-H in C#Cc1ccsc1 487.8; ΔH 715.7 - 680.3 = 35.4 kJ/mol

C#Cc1cscc1C#N + CCl (chloromethane) -> Cc1cscc1C#N + C#CCl (chloroacetylene); broken C-C in C#Cc1cscc1C#N 597.9, C-Cl in CCl (chloromethane) 349.7; formed C-C in Cc1cscc1C#N 456.3, C-Cl in C#CCl (chloroacetylene) 458.6; ΔH 947.6 - 914.9 = 32.7 kJ/mol

C#Cc1cscc1CC + F (hydrogen fluoride) -> C#CF (fluoroacetylene) + CCc1ccsc1; broken C-C in C#Cc1cscc1CC 598.9, F-H in F (hydrogen fluoride) 570.3; formed C-F in C#CF (fluoroacetylene) 542.4, C-H in CCc1ccsc1 481.4; ΔH 1169.2 - 1023.8 = 145.4 kJ/mol

C#Cc1cscc1O + Cl (hydrogen chloride) -> C#CCl (chloroacetylene) + Oc1ccsc1; broken C-C in C#Cc1cscc1O 605.9, Cl-H in Cl (hydrogen chloride) 431.1; formed C-Cl in C#CCl (chloroacetylene) 458.6, C-H in Oc1ccsc1 485.7; ΔH 1037.0 - 944.3 = 92.7 kJ/mol